A distorted molecule, calculated positions (Å) and forces (meV/Å, ±9). Atoms in the order of the SMILES, hydrogens last

# C#C[C@H]1C[C@@H]1/C=C/C1CCC1

Energy above the relaxed shape: 2490 meV

atom x y z Fx Fy Fz
C1 3.726 2.023 -3.490 -42 -7 30
C2 2.815 1.809 -2.728 50 -21 -9
C3 1.726 1.536 -1.832 -77 -33 89
C4 0.368 1.182 -2.393 -33 76 -33
C5 1.181 0.119 -1.732 -409 107 30
C6 0.828 -0.424 -0.402 8473 -796 -3015
C7 -0.136 -0.510 0.324 -12304 4386 -2739
C8 -0.713 -0.913 1.502 623 -1893 3791
C9 -1.431 0.005 2.525 56 159 -196
C10 -2.239 -1.222 2.996 134 -4 -80
C11 -1.913 -1.885 1.641 12 51 -248
H12 4.528 2.217 -4.158 12 4 -11
H13 1.724 2.100 -0.910 3 2 -11
H14 -0.488 1.576 -1.867 -6 -52 35
H15 0.280 1.154 -3.468 -3 -20 13
H16 1.676 -0.575 -2.399 -37 -52 104
H17 1.639 -0.894 0.148 1266 -126 -450
H18 -1.205 0.078 -0.389 2273 -1257 1627
H19 0.174 -1.353 1.962 -139 -556 1254
H20 -0.816 0.536 3.247 32 -19 -11
H21 -2.072 0.720 2.007 14 -14 -68
H22 -3.285 -1.077 3.255 33 19 -57
H23 -1.736 -1.733 3.815 -1 -1 1
H24 -1.708 -2.952 1.614 44 -3 3
H25 -2.676 -1.649 0.898 25 48 -50